Isomers (calculated, isolated molecules, 298.15 K):

**C9H9NO2 (±0.2 kcal/mol)**

isomer: relative enthalpy (kcal/mol)
N#C/C=C/C=C\C=C/CC(=O)O: 3.0
N#C/C=C/C=C\C=C\CC(=O)O: 1.6
N#C/C=C/C=C/C=C\CC(=O)O: 1.3
N#C/C=C/C=C/C=C/CC(=O)O: 0.0

**C8H12F3N3O (±0.7 kcal/mol)**

CN(C)[C@@]1(C#N)NCC[C@@H]1OC(F)(F)F: 19.4
C=C(C(N)=O)N1CCCN(C(F)(F)F)C1: 0.0